## Tautomers, computed (gas phase, 298.15 K, ±0.4 kcal/mol)

tautomer A	tautomer B	ΔH (A to B) (kcal/mol)	ΔG (A to B) (kcal/mol)	B at equilibrium (%)
C=C(O)C1=CC(C#N)C1	CC(=O)C1C=C(C#N)C1	-8.2	-8.9	>99
C=C(O)C1C=C(C#N)C1	CC(=O)C1C=C(C#N)C1	-10.4	-11.1	>99
CC(O)=C1C=C(C#N)C1	CC(=O)C1C=C(C#N)C1	-6.8	-7.2	>99
CC(=O)C1=CC(C#N)C1	CC(=O)C1C=C(C#N)C1	1.0	1.1	13